# Calculated conformers (isolated molecules, atoms numbered as in the SMILES, hydrogens last, ±0.4 kJ/mol)

## CN[C@](O)(F)[C@@](CS)(CC(=O)S(N)(=O)=O)n1nnnc1NN

conformer: shape | ΔE (kJ/mol)
- 1: C1-N2-C3-O4 54°; N2-C3-O4-H27 177°; N2-C3-C6-C7 39°; C3-C6-C7-S8 -176°; C6-C7-S8-H30 -89°; hydrogen bond N2-H···N17 2.17 Å; hydrogen bond O4-H···O11 1.78 Å | 0.00
- 2: C1-N2-C3-O4 58°; N2-C3-O4-H27 23°; N2-C3-C6-C7 171°; C3-C6-C7-S8 -84°; C6-C7-S8-H30 -87°; hydrogen bond O4-H···O15 1.84 Å | 8.93
- 3: C1-N2-C3-O4 48°; N2-C3-O4-H27 -52°; N2-C3-C6-C7 137°; C3-C6-C7-S8 67°; C6-C7-S8-H30 -71°; hydrogen bond N2-H···O11 2.04 Å | 24.04
- 4: C1-N2-C3-O4 61°; N2-C3-O4-H27 65°; N2-C3-C6-C7 71°; C3-C6-C7-S8 171°; C6-C7-S8-H30 80°; hydrogen bond O4-H···N17 2.22 Å | 31.47
- 5: C1-N2-C3-O4 59°; N2-C3-O4-H27 57°; N2-C3-C6-C7 67°; C3-C6-C7-S8 -69°; C6-C7-S8-H30 -74°; hydrogen bond O4-H···N17 2.02 Å | 33.76

## C=C(CO/C=C/C#N)c1ccc(C#N)cc1

- 1: C1-C2-C3-O4 141°; C2-C3-O4-C5 -71°; C3-O4-C5-C6 -1°; C1-C2-C9-C10 -35° | 0.00
- 2: C1-C2-C3-O4 127°; C2-C3-O4-C5 178°; C3-O4-C5-C6 0°; C1-C2-C9-C10 150° | 0.07
- 3: C1-C2-C3-O4 3°; C2-C3-O4-C5 -179°; C3-O4-C5-C6 1°; C1-C2-C9-C10 42° | 2.30
- 4: C1-C2-C3-O4 -12°; C2-C3-O4-C5 -80°; C3-O4-C5-C6 5°; C1-C2-C9-C10 -148° | 2.80

## C=C(CO/C=C\C#N)c1ccc(C#N)cc1

- 1: C1-C2-C3-O4 -2°; C2-C3-O4-C5 -84°; C3-O4-C5-C6 0°; C1-C2-C9-C10 -45° | 0.00
- 2: C1-C2-C3-O4 137°; C2-C3-O4-C5 -69°; C3-O4-C5-C6 -18°; C1-C2-C9-C10 -33° | 1.28
- 3: C1-C2-C3-O4 8°; C2-C3-O4-C5 -178°; C3-O4-C5-C6 0°; C1-C2-C9-C10 161° | 1.32
- 4: C1-C2-C3-O4 -133°; C2-C3-O4-C5 64°; C3-O4-C5-C6 -169°; C1-C2-C9-C10 -156° | 2.08
- 5: C1-C2-C3-O4 0°; C2-C3-O4-C5 -83°; C3-O4-C5-C6 5°; C1-C2-C9-C10 -126° | 2.67

## CN[C@H]1CCc2cc(B(O)OC(=O)O)ccc21

- 1: C1-N2-C3-C4 83°; C7-C8-B9-O10 -1°; C8-B9-O10-H28 -180°; C8-B9-O11-C12 -180°; B9-O11-C12-O13 -1°; hydrogen bond O10-H···O13 1.87 Å | 0.00
- 2: C1-N2-C3-C4 179°; C7-C8-B9-O10 180°; C8-B9-O10-H28 180°; C8-B9-O11-C12 -179°; B9-O11-C12-O13 0°; hydrogen bond O10-H···O13 1.88 Å | 1.06
- 3: C1-N2-C3-C4 179°; C7-C8-B9-O10 -1°; C8-B9-O10-H28 -180°; C8-B9-O11-C12 180°; B9-O11-C12-O13 0°; hydrogen bond O10-H···O13 1.87 Å | 1.07
- 4: C1-N2-C3-C4 66°; C7-C8-B9-O10 179°; C8-B9-O10-H28 180°; C8-B9-O11-C12 -180°; B9-O11-C12-O13 1°; hydrogen bond O10-H···O13 1.87 Å | 3.18
- 5: C1-N2-C3-C4 -64°; C7-C8-B9-O10 -1°; C8-B9-O10-H28 180°; C8-B9-O11-C12 -179°; B9-O11-C12-O13 0°; hydrogen bond O10-H···O13 1.88 Å | 3.23

## Cc1c(S(=O)(=O)NC#N)cc(CN)c(C#N)c1Oc1ccccc1

- 1: C2-C3-S4-O5 160°; C3-S4-N7-C8 54°; C10-C11-C12-N13 7°; C11-C12-N13-H32 -166°; C14-C17-O18-C19 -101° | 0.00
- 2: C2-C3-S4-O5 53°; C3-S4-N7-C8 -49°; C10-C11-C12-N13 -105°; C11-C12-N13-H32 73°; C14-C17-O18-C19 -107° | 3.08
- 3: C2-C3-S4-O5 174°; C3-S4-N7-C8 -75°; C10-C11-C12-N13 102°; C11-C12-N13-H32 75°; C14-C17-O18-C19 106° | 6.11
- 4: C2-C3-S4-O5 42°; C3-S4-N7-C8 -77°; C10-C11-C12-N13 -105°; C11-C12-N13-H32 -75°; C14-C17-O18-C19 -88° | 7.00

## C(=N/CCO[C@H]1CC[C@@H]2C[C@@H]21)/c1cccnc1

- 1: C1-N2-C3-C4 -115°; N2-C3-C4-O5 72°; C3-C4-O5-C6 -165°; C4-O5-C6-C7 82°; N2-C1-C12-C13 48° | 0.00
- 2: C1-N2-C3-C4 -115°; N2-C3-C4-O5 69°; C3-C4-O5-C6 -175°; C4-O5-C6-C7 171°; N2-C1-C12-C13 -136° | 3.56
- 3: C1-N2-C3-C4 106°; N2-C3-C4-O5 -69°; C3-C4-O5-C6 -180°; C4-O5-C6-C7 171°; N2-C1-C12-C13 -118° | 9.21
- 4: C1-N2-C3-C4 -111°; N2-C3-C4-O5 -179°; C3-C4-O5-C6 -177°; C4-O5-C6-C7 81°; N2-C1-C12-C13 -137° | 11.90